Bond dissociation enthalpies of CSC1CSC(C)N1, calculated (gas phase, 298.15 K, machine-learned potential, ±0.5 kcal/mol):

bond,radicals formed,bond dissociation enthalpy (kcal/mol)
C-H,[CH2]C1NC(SC)CS1 + [H] (hydrogen atom),101.8
N-H,CSC1CSC(C)[N]1 + [H] (hydrogen atom),95.6
C-H,[CH2]SC1CSC(C)N1 + [H] (hydrogen atom),94.8
C-H,CS[C]1CSC(C)N1 + [H] (hydrogen atom),91.1
C-H,CSC1CS[C](C)N1 + [H] (hydrogen atom),90.9
C-H,CSC1[CH]SC(C)N1 + [H] (hydrogen atom),90.3
C-C,CSC1CS[CH]N1 + [CH3] (methyl radical),83.1
C-S,[CH3] (methyl radical) + CC1NC([S])CS1,75.3
C-S,C[S] + CC1N[CH]CS1,69.0